**Reaction energies (computed, gas phase, 298.15 K, from a machine-learned potential, ±4 kJ/mol)**

reaction                                                                                                     type                                             ΔH (kJ/mol)
CCc1c(N)cccc1O + chlorine, ClCl = Nc1cccc(O)c1CCCl + hydrogen chloride, Cl                                   chlorination of a saturated carbon               -127.1
CCc1c(N)cccc1O + chlorine, ClCl = CC(Cl)c1c(N)cccc1O + hydrogen chloride, Cl                                 chlorination of a saturated carbon               -128.9
CCc1c(N)cccc1O + nitric acid, O[N+](=O)[O-] = CCc1c(N)cc([N+](=O)[O-])cc1O + water, O                        nitration of the aromatic ring with nitric acid  -132.5
CCc1c(N)cccc1O + chlorine, ClCl = CCc1c(N)ccc(Cl)c1O + hydrogen chloride, Cl                                 chlorination of the aromatic ring                -129.2
CCc1c(N)cccc1O + nitric acid, O[N+](=O)[O-] = CCc1c(O)ccc([N+](=O)[O-])c1N + water, O                        nitration of the aromatic ring with nitric acid  -139.9
CCc1c(N)cccc1O + chlorine, ClCl = CCc1c(N)cc(Cl)cc1O + hydrogen chloride, Cl                                 chlorination of the aromatic ring                -124.1
CCc1c(N)cccc1O + methane, C = ethane, CC + Cc1c(N)cccc1O                                                     exchange of groups with methane                  9.1
CCc1c(OC(C)=O)cccc1C(=O)O + chlorine, ClCl = CCc1c(C(=O)O)ccc(Cl)c1OC(C)=O + hydrogen chloride, Cl           chlorination of the aromatic ring                -119.1
CCc1c(OC(C)=O)cccc1C(=O)O + methane, C = CCc1c(C)cccc1OC(C)=O + formic acid, O=CO                            exchange of groups with methane                  32.9
CCc1c(OC(C)=O)cccc1C(=O)O + chlorine, ClCl = CCc1c(OC(=O)CCl)cccc1C(=O)O + hydrogen chloride, Cl             chlorination of a saturated carbon               -94.7
CCc1c(OC(C)=O)cccc1C(=O)O + methane, C = ethane, CC + CCc1c(OC=O)cccc1C(=O)O                                 exchange of groups with methane                  44.1
CCc1c(OC(C)=O)cccc1C(=O)O + water, O = acetic acid, CC(=O)O + CCc1c(O)cccc1C(=O)O                            hydrolysis of the C(=O)-O bond                   -7.5
CCc1c(OC(C)=O)cccc1C(=O)O + nitric acid, O[N+](=O)[O-] = CCc1c(OC(C)=O)cc([N+](=O)[O-])cc1C(=O)O + water, O  nitration of the aromatic ring with nitric acid  -121.6
CCc1c(OC(C)=O)cccc1C(=O)O = CCc1ccccc1OC(C)=O + carbon dioxide, O=C=O                                        loss of carbon dioxide                           -27.7
CCc1c(OC(C)=O)cccc1C(=O)O + chlorine, ClCl = CCc1c(OC(C)=O)ccc(Cl)c1C(=O)O + hydrogen chloride, Cl           chlorination of the aromatic ring                -105.0
CCc1c(OC)cccc1-c1ccccc1 + nitric acid, O[N+](=O)[O-] = CCc1c(OC)ccc([N+](=O)[O-])c1-c1ccccc1 + water, O      nitration of the aromatic ring with nitric acid  -117.3
CCc1c(OC)cccc1-c1ccccc1 + nitric acid, O[N+](=O)[O-] = CCc1c(OC)cccc1-c1ccccc1[N+](=O)[O-] + water, O        nitration of the aromatic ring with nitric acid  -116.1
CCc1c(OC)cccc1-c1ccccc1 + chlorine, ClCl = CCc1c(OC)cccc1-c1ccc(Cl)cc1 + hydrogen chloride, Cl               chlorination of the aromatic ring                -123.3
CCc1c(OC)cccc1-c1ccccc1 + chlorine, ClCl = CCc1c(OC)ccc(Cl)c1-c1ccccc1 + hydrogen chloride, Cl               chlorination of the aromatic ring                -120.6
CCc1c(OC)cccc1-c1ccccc1 + chlorine, ClCl = COc1cccc(-c2ccccc2)c1CCCl + hydrogen chloride, Cl                 chlorination of a saturated carbon               -123.4
CCc1c(OC)cccc1-c1ccccc1 + methane, C = ethane, CC + COc1cccc(-c2ccccc2)c1C                                   exchange of groups with methane                  9.0
CCc1c(OC)cccc1-c1ccccc1 + chlorine, ClCl = CCc1c(OCCl)cccc1-c1ccccc1 + hydrogen chloride, Cl                 chlorination of a saturated carbon               -126.6